## Bond dissociation enthalpy by substituent (computed, gas phase, 298.15 K, ±3 kJ/mol)

substituent: molecule | product | bond dissociation enthalpy (kJ/mol)
mercapto: SCCCCCc1ccccc1 | SC[CH]CCCc1ccccc1 + [H] | 405.7
hydroxymethyl: OCCCCCCc1ccccc1 | OCC[CH]CCCc1ccccc1 + [H] | 407.0
tert-butyl: CC(C)(C)CCCCCc1ccccc1 | CC(C)(C)C[CH]CCCc1ccccc1 + [H] | 407.4
acetamido: CC(=O)NCCCCCc1ccccc1 | CC(=O)NC[CH]CCCc1ccccc1 + [H] | 407.5
methylthio: CSCCCCCc1ccccc1 | CSC[CH]CCCc1ccccc1 + [H] | 407.7
chloro: ClCCCCCc1ccccc1 | ClC[CH]CCCc1ccccc1 + [H] | 409.1
dimethylamino: CN(C)CCCCCc1ccccc1 | CN(C)C[CH]CCCc1ccccc1 + [H] | 411.5
nitro: O=[N+]([O-])CCCCCc1ccccc1 | O=[N+]([O-])C[CH]CCCc1ccccc1 + [H] | 412.6
ethyl: CCCCCCCc1ccccc1 | CCC[CH]CCCc1ccccc1 + [H] | 413.5
formyl: O=CCCCCCc1ccccc1 | O=CC[CH]CCCc1ccccc1 + [H] | 413.5
methyl: CCCCCCc1ccccc1 | CC[CH]CCCc1ccccc1 + [H] | 414.1
ethynyl: C#CCCCCCc1ccccc1 | C#CC[CH]CCCc1ccccc1 + [H] | 419.5